# Deprotonation enthalpies, calculated (isolated molecules, 298.15 K, from a machine-learned potential, ±0.02 eV)

## C#CN1CCC(SC)CC1

{"ion_formed": "[C-]#CN1CCC(SC)CC1", "atom": "C", "deprotonation_enthalpy_ev": 16.370}

## CC(=O)Oc1cc(C(C)C)ccn1

{"ion_formed": "[CH2-]C(=O)Oc1cc(C(C)C)ccn1", "atom": "C", "deprotonation_enthalpy_ev": 15.599}